**Geometry and vibrations, computed (gas phase, Å, at the energy minimum)**

**CC(=O)c1cc(B(O)O)ccc1CN, C9H12BNO3**

26
CC(=O)c1cc(B(O)O)ccc1CN
C 0.3729 0.4819 1.2661
H -0.2702 -0.7348 -3.6312
C -1.8481 -0.6661 0.8338
C -2.9682 -0.8202 -0.1689
H -0.2142 -1.3063 3.2812
H 1.3726 -0.9194 3.3175
H -3.8798 -1.0470 0.3742
C 1.8784 0.8766 -0.6051
C -0.5474 -0.0987 0.3702
H 2.2786 1.4316 1.4224
N 0.4442 -0.5824 3.5378
O -2.0177 -1.0163 1.9867
C -0.2328 -0.1590 -0.9904
O 2.5160 0.7580 -3.4364
O 0.5399 -0.3609 -3.9753
H 2.8207 1.2592 -0.9723
H 0.7786 1.4223 3.1180
H -0.9652 -0.5945 -1.6593
C 0.1441 0.6126 2.7560
H -0.8872 0.8893 2.9592
H 2.6504 0.6478 -4.3800
H -3.0975 0.0799 -0.7670
C 1.5724 0.9680 0.7450
B 1.3355 0.2199 -3.0279
C 0.9766 0.3056 -1.5079
H -2.7527 -1.6471 -0.8465

Frequencies (harmonic, cm-1): 22, 47, 70, 115, 126, 145, 175, 195, 232, 295, 300, 327, 352, 393, 412, 438, 484, 487, 517, 544, 577, 614, 623, 680, 695, 727, 787, 857, 869, 894, 908, 924, 973, 994, 1004, 1030, 1043, 1090, 1108, 1137, 1145, 1187, 1230, 1277, 1316, 1330, 1375, 1387, 1395, 1398, 1401, 1447, 1480, 1490, 1497, 1534, 1600, 1652, 1655, 1736, 3048, 3056, 3122, 3123, 3162, 3167, 3170, 3198, 3500, 3591, 3860, 3900
Zero-point energy: 548.1 kJ/mol
Entropy at 298.15 K (vibrations below 60 cm^-1 counted as 60): 489.3 J/(mol K)
Rotational constants (GHz): 1.139, 0.427, 0.322

**CC(=O)c1cc(Br)cc2cnc3c(c12)NCC[C@@H](NO)C3, C15H16BrN3O2**

37
CC(=O)c1cc(Br)cc2cnc3c(c12)NCC[C@@H](NO)C3
C 3.0141 1.3010 -1.3658
H 0.9044 -4.4717 -1.5416
H 3.3204 -1.9471 -2.1688
C 1.6115 -3.6568 -1.6644
C 3.5889 0.1383 -1.7822
C 1.6684 1.2954 -0.9289
H -2.8627 -0.6894 2.9167
H -1.6624 1.2877 3.6789
Br 5.3895 0.0950 -2.3385
H 2.1587 -3.8268 -2.5922
C -2.2999 1.6975 0.4556
C 2.8400 -1.0498 -1.8099
H 3.5738 2.2255 -1.3415
H -2.9726 1.1913 -0.2384
H -2.5011 2.7657 0.4313
H 2.3233 -3.6421 -0.8430
C 0.8219 -2.3715 -1.7687
O -1.3834 2.9731 2.7871
O -0.3253 -2.4033 -2.1731
C 1.5085 -1.0816 -1.4445
H -3.6328 -0.6008 1.3382
N -1.4406 1.5387 2.7217
N -1.3102 -0.8188 -0.1299
N -0.0967 2.6015 0.0384
C -1.5561 -1.1248 1.2804
C -0.4398 0.2399 -0.3931
C -2.7223 -0.3507 1.8855
C -2.5666 1.1640 1.8655
C -0.8831 1.4994 0.0043
H -1.7839 -2.1893 1.3397
H 1.7595 3.3729 -0.3574
H -1.1589 -1.6263 -0.7058
H -0.7376 3.1866 2.1005
C 1.1314 2.4905 -0.4047
H -0.6541 -0.9452 1.8721
C 0.8731 0.1136 -0.9474
H -3.4973 1.6185 2.2241

Frequencies (harmonic, cm-1): 28, 34, 67, 83, 107, 115, 137, 156, 169, 176, 200, 212, 224, 286, 292, 324, 328, 343, 376, 393, 415, 450, 460, 498, 509, 527, 534, 548, 580, 592, 608, 632, 645, 665, 694, 733, 791, 811, 828, 843, 874, 886, 900, 910, 923, 939, 949, 951, 990, 1015, 1034, 1041, 1045, 1080, 1118, 1134, 1159, 1160, 1182, 1190, 1256, 1271, 1279, 1281, 1303, 1330, 1341, 1364, 1374, 1389, 1395, 1398, 1401, 1405, 1416, 1423, 1456, 1474, 1478, 1481, 1482, 1491, 1497, 1527, 1533, 1598, 1613, 1638, 1732, 2996, 3018, 3025, 3051, 3060, 3077, 3088, 3127, 3129, 3157, 3164, 3198, 3217, 3495, 3638, 3716
Zero-point energy: 775.6 kJ/mol
Entropy at 298.15 K (vibrations below 60 cm^-1 counted as 60): 580.7 J/(mol K)
Rotational constants (GHz): 0.454, 0.139, 0.113

**CC(=O)c1cc(C#N)ccc1/N=C/c1oncc1[C@@H](F)C(N)=O, C15H11FN4O3**

34
CC(=O)c1cc(C#N)ccc1/N=C/c1oncc1[C@@H](F)C(N)=O
O 2.0194 -1.8854 -2.5180
C 0.0993 2.2608 1.0082
H 0.5627 -4.6813 -2.1947
C -0.6220 0.0921 2.2788
C 0.1779 4.5048 0.0915
N -1.3235 -4.5395 1.0236
C -0.9347 -2.6828 -0.4972
C 0.8566 -3.6471 -2.1273
H 0.2151 4.6559 -2.0535
H 1.8113 0.4937 -1.7521
C 0.1513 1.7443 -0.2958
N 0.1375 0.3541 -0.5189
H -1.1566 -5.0518 1.8700
C 0.1931 2.6168 -1.3901
H -0.9029 -0.1414 3.3017
H -1.2715 -1.6852 -0.2213
H 0.0732 -0.6681 1.9231
C 0.1877 5.9243 0.2962
C 0.2468 -2.5972 -1.3930
H 0.1955 2.2053 -2.3897
N 0.1964 7.0716 0.4528
C 0.1399 3.6427 1.1826
O 0.2994 -3.0219 1.5032
C 1.0282 -1.5205 -1.6827
N 1.8994 -3.2363 -2.8006
C 1.0202 -0.1167 -1.3115
H -2.0744 -4.7970 0.4123
F -1.9737 -3.3278 -1.1663
H -1.4915 0.0734 1.6239
O 0.4647 1.9338 3.2973
C 0.0294 1.4445 2.2757
H 0.1377 4.0310 2.1908
C 0.1968 3.9872 -1.2055
C -0.5887 -3.4362 0.7866

Frequencies (harmonic, cm-1): 15, 32, 39, 44, 47, 77, 87, 96, 117, 124, 136, 151, 209, 212, 228, 257, 276, 296, 322, 327, 341, 347, 396, 423, 441, 477, 496, 513, 520, 544, 566, 589, 605, 616, 642, 651, 671, 697, 721, 746, 764, 820, 848, 880, 900, 902, 926, 946, 948, 964, 980, 987, 1003, 1049, 1055, 1089, 1100, 1156, 1168, 1203, 1210, 1221, 1249, 1262, 1302, 1321, 1332, 1353, 1383, 1402, 1406, 1427, 1433, 1472, 1483, 1500, 1522, 1603, 1618, 1645, 1678, 1681, 1744, 1776, 2283, 3049, 3073, 3114, 3128, 3158, 3194, 3213, 3214, 3255, 3608, 3748
Zero-point energy: 639.1 kJ/mol
Entropy at 298.15 K (vibrations below 60 cm^-1 counted as 60): 632.8 J/(mol K)
Rotational constants (GHz): 0.482, 0.135, 0.116

**CC(=O)c1cc(C#N)ccc1/N=C\c1oncc1[C@@H](F)C(N)=O, C15H11FN4O3**

34
CC(=O)c1cc(C#N)ccc1/N=C\c1oncc1[C@@H](F)C(N)=O
O 0.3445 0.8773 -2.2045
H -1.5912 -2.6361 -2.1711
C -2.0784 0.8682 -0.8265
H 2.4428 -0.3275 -1.4328
N -1.9392 -0.3903 -0.7261
H -0.9329 -1.2543 -3.0390
N 2.2140 -3.0027 3.9601
C -1.3383 -0.7356 1.6059
H -2.2020 -0.1569 1.8999
H 2.9135 0.9826 -0.3753
C 0.3859 -2.0092 -1.5806
H 1.7474 -2.7708 0.5061
H -0.2870 -2.8695 -3.3828
C -0.5029 -1.2776 2.5660
C 1.1880 1.2614 -1.4089
O -2.2823 2.3015 1.0408
C 0.8812 -2.2063 0.8205
N 2.3124 0.6135 -1.0880
C 0.0268 -1.6965 -0.1548
H -2.7603 1.2394 -1.5848
C 0.9553 2.5882 -0.7091
C -0.4770 3.4314 1.2560
H 0.9066 3.3620 -1.4760
O 1.5639 -2.1345 -1.8673
C -0.2840 2.5830 0.1274
F 2.0276 2.9086 0.1176
C 1.5014 -2.5614 3.1606
C -1.0781 -0.9291 0.2455
H -0.7088 -1.1290 3.6159
C -0.6856 -2.2225 -2.6064
H 0.2173 4.1378 1.6786
N -1.6464 3.2705 1.8069
C -1.4549 1.8940 0.0532
C 0.6207 -2.0094 2.1730

Frequencies (harmonic, cm-1): 22, 37, 58, 81, 93, 99, 108, 124, 127, 153, 156, 166, 173, 195, 227, 260, 280, 311, 339, 348, 385, 410, 423, 438, 466, 474, 524, 527, 550, 554, 577, 594, 618, 633, 642, 649, 663, 686, 726, 735, 767, 844, 856, 884, 890, 901, 910, 934, 940, 950, 960, 987, 1010, 1046, 1069, 1090, 1126, 1158, 1167, 1184, 1203, 1217, 1228, 1262, 1303, 1304, 1324, 1342, 1393, 1395, 1409, 1434, 1452, 1466, 1484, 1513, 1519, 1602, 1629, 1647, 1658, 1709, 1727, 1761, 2280, 3060, 3078, 3143, 3146, 3165, 3202, 3208, 3215, 3259, 3524, 3707
Zero-point energy: 641.6 kJ/mol
Entropy at 298.15 K (vibrations below 60 cm^-1 counted as 60): 610.7 J/(mol K)
Rotational constants (GHz): 0.333, 0.242, 0.209

**CC(=O)c1cc(C(=O)C(=O)Oc2ccccc2C)cnn1, C15H12N2O4**

33
CC(=O)c1cc(C(=O)C(=O)Oc2ccccc2C)cnn1
O -0.2104 3.3017 1.6791
O -0.0248 -1.8078 -1.3182
C 1.7586 -3.2197 -2.0111
C -1.4619 0.8585 1.2393
H 0.5800 0.6993 -1.8490
H 1.0837 -4.0536 -1.8855
C 1.3189 -1.9427 -1.7132
O 0.5792 -1.3717 0.8237
H 1.6457 0.7301 -0.4421
H -4.1669 -1.1256 1.4079
C -1.3128 3.1821 2.1700
C 3.0587 -3.3930 -2.4688
C 3.4123 -1.0151 -2.3205
C -1.9633 4.2420 3.0043
C -3.5256 -0.2663 1.5443
C 2.1130 -0.8103 -1.8566
C -2.2205 -0.2704 1.0334
C -2.0748 1.9051 1.9342
H 3.4182 -4.3835 -2.7056
C 3.8855 -2.2865 -2.6222
H -2.1641 3.8527 4.0014
H -2.9281 4.5130 2.5798
C -1.7454 -1.4518 0.2610
H 4.8968 -2.4112 -2.9810
H 2.2242 1.3194 -1.9978
C -0.2472 -1.5258 -0.0324
N -4.0526 0.7510 2.2126
C 1.6094 0.5613 -1.5191
N -3.3154 1.8487 2.4055
H -1.3059 5.1034 3.0562
H -0.4430 0.9698 0.8988
H 4.0584 -0.1567 -2.4470
O -2.4798 -2.3462 -0.0814

Frequencies (harmonic, cm-1): 13, 21, 29, 49, 61, 83, 103, 123, 136, 159, 167, 186, 188, 202, 281, 287, 306, 320, 366, 394, 426, 438, 452, 466, 509, 533, 544, 586, 606, 612, 687, 697, 720, 745, 759, 764, 805, 819, 857, 868, 896, 950, 962, 976, 979, 999, 1005, 1016, 1026, 1048, 1062, 1064, 1086, 1129, 1150, 1173, 1194, 1201, 1220, 1252, 1300, 1311, 1324, 1360, 1399, 1411, 1414, 1449, 1466, 1473, 1480, 1493, 1512, 1531, 1585, 1631, 1635, 1664, 1758, 1760, 1799, 3040, 3059, 3107, 3132, 3135, 3174, 3181, 3196, 3206, 3208, 3216, 3222
Zero-point energy: 642.3 kJ/mol
Entropy at 298.15 K (vibrations below 60 cm^-1 counted as 60): 596.7 J/(mol K)
Rotational constants (GHz): 0.626, 0.166, 0.135

**CC(=O)c1cc(C(=O)NC(F)(F)F)nc(C(C)(C)C)c1, C13H15F3N2O2**

35
CC(=O)c1cc(C(=O)NC(F)(F)F)nc(C(C)(C)C)c1
C 0.7523 -0.2772 2.1753
C 0.7591 -1.5996 2.9354
H 0.4233 2.8141 -0.3524
H -0.2459 -2.0079 3.0445
F 0.6858 5.0763 -0.8901
H 0.2829 0.8718 3.9417
O -1.1188 -4.0274 -0.8988
O -0.8175 1.9602 -3.1191
C -0.2325 -1.6500 0.2433
C -0.3317 0.6244 -1.2051
C -0.7244 -1.7115 -1.0592
N 0.1416 0.6899 0.0363
C 0.1363 4.2821 -1.8113
H 2.2122 1.2020 1.5449
H 1.1616 -1.4347 3.9345
H -1.1449 -0.5015 -2.8223
C -1.6851 -3.0951 -3.0135
C -0.3823 1.9035 -1.9917
H -1.9627 -4.1170 -3.2486
H 2.8260 -0.4550 1.5457
C -0.7780 -0.5445 -1.8083
C 2.1863 0.2520 2.0752
H -0.1957 -2.5612 0.8193
H 1.3842 -2.3453 2.4437
H 2.5954 0.4007 3.0748
N 0.1147 2.9746 -1.2987
C -1.1753 -3.0403 -1.6000
C -0.1120 0.7334 2.9350
H -0.1175 1.6970 2.4293
H -0.9180 -2.7509 -3.7071
C 0.1965 -0.4335 0.7691
F -1.0794 4.7483 -2.0822
F 0.8535 4.3805 -2.9244
H -2.5487 -2.4407 -3.1319
H -1.1413 0.3825 3.0167

Frequencies (harmonic, cm-1): 27, 29, 38, 42, 63, 91, 94, 124, 157, 170, 175, 188, 212, 228, 271, 272, 302, 312, 323, 328, 367, 378, 384, 407, 446, 455, 473, 536, 547, 554, 569, 576, 605, 625, 661, 671, 764, 786, 797, 804, 889, 919, 927, 949, 952, 957, 964, 966, 988, 1014, 1049, 1052, 1052, 1118, 1141, 1185, 1200, 1228, 1247, 1255, 1261, 1281, 1286, 1304, 1366, 1396, 1397, 1402, 1429, 1443, 1461, 1477, 1485, 1486, 1494, 1497, 1508, 1514, 1530, 1543, 1608, 1648, 1757, 1786, 3032, 3032, 3036, 3048, 3107, 3109, 3111, 3115, 3118, 3125, 3129, 3170, 3226, 3233, 3600
Zero-point energy: 708.5 kJ/mol
Entropy at 298.15 K (vibrations below 60 cm^-1 counted as 60): 608.3 J/(mol K)
Rotational constants (GHz): 0.436, 0.204, 0.147